Bonds broken and formed, computed (gas phase, 298.15 K, bond dissociation enthalpies in kJ/mol, ±2 kJ/mol):

NC(=O)c1ccc2nc(C(N)=O)[nH]c2c1 + hydrogen, [H][H] → NC(=O)c1nc2ccccc2[nH]1 + formamide, NC=O; broken C-C in NC(=O)c1ccc2nc(C(N)=O)[nH]c2c1 424, H-H in hydrogen, [H][H] 435; formed C-H in NC(=O)c1nc2ccccc2[nH]1 474, C-H in formamide, NC=O 393; ΔH 859 - 867 = -8 kJ/mol

CN(C)CC(=O)N(C)C[N+](=O)[O-] + chloromethane, CCl → trimethylamine, CN(C)C + CN(C[N+](=O)[O-])C(=O)CCl; broken N-C in CN(C)CC(=O)N(C)C[N+](=O)[O-] 322, C-Cl in chloromethane, CCl 350; formed N-C in trimethylamine, CN(C)C 330, C-Cl in CN(C[N+](=O)[O-])C(=O)CCl 324; ΔH 672 - 654 = 18 kJ/mol

O=P(O)(O)OCCF + hydrogen chloride, Cl → O=P(O)(O)OC(Cl)CF + hydrogen, [H][H]; broken C-H in O=P(O)(O)OCCF 416, Cl-H in hydrogen chloride, Cl 431; formed C-Cl in O=P(O)(O)OC(Cl)CF 347, H-H in hydrogen, [H][H] 435; ΔH 847 - 782 = 65 kJ/mol

Brc1nccc(-c2ccncc2)n1 + bromine, BrBr → Brc1ccnc(Br)n1 + Brc1ccncc1; broken C-C in Brc1nccc(-c2ccncc2)n1 476, Br-Br in bromine, BrBr 192; formed C-Br in Brc1ccnc(Br)n1 321, C-Br in Brc1ccncc1 339; ΔH 668 - 660 = 8 kJ/mol

CCCCCCCOC + chloromethane, CCl → butane, CCCC + COCCCCCl; broken C-C in CCCCCCCOC 369, C-Cl in chloromethane, CCl 350; formed C-C in butane, CCCC 374, C-Cl in COCCCCCl 358; ΔH 719 - 732 = -13 kJ/mol

COC(=O)c1ccccc1C(C)=O + chlorine, ClCl → hydrogen chloride, Cl + CC(=O)c1ccccc1C(=O)OCCl; broken H-C in COC(=O)c1ccccc1C(C)=O 416, Cl-Cl in chlorine, ClCl 242; formed H-Cl in hydrogen chloride, Cl 431, C-Cl in CC(=O)c1ccccc1C(=O)OCCl 344; ΔH 658 - 775 = -117 kJ/mol